Computed geometry of COCCOOC(C)=O, C5H10O4 (isolated molecules, Å, at the energy minimum):

Rotational constants (GHz): 1.958, 1.556, 1.064

19
COCCOOC(C)=O C5H10O4
C 1.747 1.947 -0.381
C -1.918 0.749 0.716
H 1.297 2.088 0.601
O 0.352 0.597 -1.818
C -0.960 -1.309 0.208
H -1.289 -1.136 -0.820
H -2.048 1.011 -0.337
O 1.261 -1.625 -0.807
H -2.827 0.257 1.077
H -1.748 1.651 1.297
H -1.715 -1.915 0.724
H 0.162 -3.101 -0.097
H 0.826 -2.040 1.169
H 2.824 1.878 -0.256
C 1.190 0.685 -0.970
H 1.489 2.779 -1.026
O 1.801 -0.369 -0.353
O -0.790 -0.082 0.885
C 0.346 -2.065 0.190